Calculated tautomeric equilibria (gas phase, 298.15 K, machine-learned potential, ±2 kJ/mol)

tautomer A: tautomer B | ΔH (A to B) (kJ/mol) | ΔG (A to B) (kJ/mol)
- CSC1CCC(O)=C(CO)C1: CSC1CCC(=O)C(CO)C1 | -37.6 | -35.8
- CSC1CC=C(O)C(CO)C1: CSC1CCC(=O)C(CO)C1 | -45.3 | -44.5
- CC(=O)NC(N=C(O)c1ccccc1)=C(O)O: CC(=O)NC(NC(=O)c1ccccc1)C(=O)O | -128.3 | -131.2
- CC(O)=NC(N=C(O)c1ccccc1)C(=O)O: CC(=O)NC(NC(=O)c1ccccc1)C(=O)O | -96.7 | -99.7
- CC(O)=NC(N=C(O)c1ccccc1)=C(O)O: CC(=O)NC(NC(=O)c1ccccc1)C(=O)O | -161.0 | -164.2
- C=C(O)NC(NC(=O)c1ccccc1)=C(O)O: CC(=O)NC(NC(=O)c1ccccc1)C(=O)O | -187.1 | -189.1
- CC(O)=NC1=CN=CC(=O)C1: CC(=O)Nc1cncc(O)c1 | -124.0 | -123.4
- CC(O)=Nc1cncc(O)c1: CC(=O)Nc1cncc(O)c1 | -44.5 | -46.9
- CC(=O)NC1=CC(=O)CN=C1: CC(=O)Nc1cncc(O)c1 | -67.1 | -63.9
- C=C(O)Nc1cncc(O)c1: CC(=O)Nc1cncc(O)c1 | -102.8 | -105.1
- C=C(O)NC=C(O)N(C)CC#N: CC(=O)NCC(=O)N(C)CC#N | -200.2 | -205.3
- CC(=O)NC=C(O)N(C)CC#N: CC(=O)NCC(=O)N(C)CC#N | -73.5 | -81.4
- CC(O)=NCC(=O)N(C)CC#N: CC(=O)NCC(=O)N(C)CC#N | -50.7 | -56.7
- CC(O)=NC=C(O)N(C)CC#N: CC(=O)NCC(=O)N(C)CC#N | -124.0 | -130.6
- C=CC=C(C(O)=CC#N)c1ccc(OC)cc1: C=CC=C(C(=O)CC#N)c1ccc(OC)cc1 | -4.4 | -4.7
- CSc1ccc[nH]c1=N: CSc1cccnc1N | -60.9 | -60.2
- CS(=O)(=O)C1CC(c2ccccc2)=C(O)O1: CS(=O)(=O)C1CC(c2ccccc2)C(=O)O1 | -85.7 | -84.2
- CC(=O)OC1=CC(C(C)=O)N=N1: CC(=O)Oc1cc(C(C)=O)[nH]n1 | -128.0 | -128.1
- CC(=O)Oc1cc(C(C)=O)n[nH]1: CC(=O)Oc1cc(C(C)=O)[nH]n1 | -5.9 | -6.0
- C=C(O)c1cc(OC(C)=O)n[nH]1: CC(=O)Oc1cc(C(C)=O)[nH]n1 | -54.2 | -56.0
- C=C(O)Oc1cc(C(C)=O)[nH]n1: CC(=O)Oc1cc(C(C)=O)[nH]n1 | -100.5 | -104.4